Bond lengths and angles of C=C[C@@H](C)O[C@](O)(c1ncccn1)C(C)(C)OC (computed, isolated molecules, atoms numbered as in the SMILES, hydrogens last)

| bond | length (Å) |
| --- | --- |
| C1=C2 | 1.332 |
| C2-C3 | 1.500 |
| C3-C4 | 1.516 |
| C3-O5 | 1.432 |
| O5-C6 | 1.405 |
| C6-O7 | 1.394 |
| C6-C8 | 1.537 |
| C8:N9 | 1.332 |
| N9:C10 | 1.332 |
| C10:C11 | 1.384 |
| C11:C12 | 1.388 |
| C12:N13 | 1.331 |
| C6-C14 | 1.555 |
| C14-C15 | 1.523 |
| C14-C16 | 1.523 |
| C14-O17 | 1.431 |
| O17-C18 | 1.409 |
| N13:C8 | 1.332 |

| angle | value (degrees) |
| --- | --- |
| C1-C2-C3 | 123.8 |
| C2-C3-C4 | 111.1 |
| C2-C3-O5 | 111.4 |
| C4-C3-O5 | 105.5 |
| C3-O5-C6 | 116.5 |
| O5-C6-O7 | 110.3 |
| O5-C6-C8 | 111.4 |
| O5-C6-C14 | 105.9 |
| O7-C6-C8 | 108.5 |
| O7-C6-C14 | 109.4 |
| C8-C6-C14 | 111.5 |
| C6-C8-N9 | 115.7 |
| C6-C8-N13 | 118.3 |
| N9-C8-N13 | 126.1 |